Calculated positions (Å) and forces (eV/Å, ±0.009), one bond to hydrogen stretched or pressed. Atoms in the order of the SMILES, hydrogens last

molecule	bond	relaxed length (Å)	length (Å)	force on H, away from its neighbour (eV/Å)	energy above the relaxed shape (eV)
OCBCc1ccc(F)cc1	C6–H18	1.08	0.99	3.88	0.16

# OCBCc1ccc(F)cc1

Positions:
O1 2.56 0.18 -1.44
C2 1.39 0.33 -2.25
B3 0.23 -0.63 -1.82
C4 0.33 -1.58 -0.59
C5 -0.29 -0.65 0.44
C6 -1.66 -0.70 0.72
C7 -2.24 0.16 1.64
C8 -1.43 1.09 2.28
F9 -1.98 1.92 3.18
C10 -0.08 1.19 2.01
C11 0.49 0.32 1.09
H12 3.24 0.75 -1.80
H13 1.61 0.10 -3.30
H14 1.03 1.36 -2.24
H15 -0.78 -0.55 -2.44
H16 -0.26 -2.48 -0.67
H17 1.35 -1.82 -0.30
H18 -2.22 -1.38 0.26
H19 -3.29 0.12 1.88
H20 0.51 1.93 2.53
H21 1.54 0.38 0.86

Forces:
O1 0.00 -0.01 -0.01
C2 0.02 0.02 -0.01
B3 0.00 -0.01 0.02
C4 -0.04 0.00 -0.01
C5 0.01 0.06 0.06
C6 2.15 2.51 1.71
C7 0.06 0.06 0.04
C8 0.00 -0.01 -0.02
F9 0.00 0.01 0.01
C10 -0.01 0.00 0.02
C11 0.03 0.00 0.00
H12 0.00 0.01 0.00
H13 -0.01 0.01 0.01
H14 0.00 -0.01 -0.01
H15 -0.01 0.00 0.00
H16 0.01 0.00 -0.01
H17 0.02 -0.01 0.00
H18 -2.21 -2.64 -1.80
H19 -0.01 0.00 0.00
H20 0.00 0.00 0.00
H21 -0.01 0.00 0.00